# Computed enthalpies of isomers (gas phase, 298.15 K, ±0.2 kcal/mol)

## C14H26FN

| isomer | relative enthalpy (kcal/mol) |
| --- | --- |
| CC[C@]1(C)CCCCC[C@@]2(F)NCCC[C@H]12 | 0.0 |
| CC[C@]1(C)CCCCC[C@]2(F)NCCC[C@H]12 | 5.6 |
| CC[C@]1(C)CCCCC[C@]2(F)NCCC[C@@H]12 | 5.9 |
| CC[C@]1(C)CCCCC[C@@]2(F)NCCC[C@@H]12 | 6.6 |

## C9H16O2

| isomer | relative enthalpy (kcal/mol) |
| --- | --- |
| C=C[C@H](C)O[C@H]1CCCOC1 | 0.0 |
| C=C[C@H](C)O[C@@H]1CCCOC1 | 0.4 |